## Conformers (computed, isolated molecules, atoms numbered as in the SMILES, hydrogens last, ±0.1 kcal/mol)

### CCc1c(C#N)cc2ncncc2c1N(C)C

conformer: shape | energy above the lowest (kcal/mol)
1: C1-C2-C3-C4 77°; C13-C14-N15-C16 98° | 0.00
2: C1-C2-C3-C4 88°; C13-C14-N15-C16 73° | 0.61

### CCc1c(C(=O)OC)c(C(=O)OC)cc2c1ccc1c[nH]nc12

1: C1-C2-C3-C4 96°; C3-C4-C5-O6 -74°; C4-C5-O7-C8 175°; C4-C9-C10-O11 -8°; C9-C10-O12-C13 179° | 0.00
2: C1-C2-C3-C4 97°; C3-C4-C5-O6 88°; C4-C5-O7-C8 -176°; C4-C9-C10-O11 -7°; C9-C10-O12-C13 179° | 0.37
3: C1-C2-C3-C4 97°; C3-C4-C5-O6 -59°; C4-C5-O7-C8 176°; C4-C9-C10-O11 150°; C9-C10-O12-C13 179° | 0.99